Calculated enthalpies of isomers (gas phase, 298.15 K)

**C7H8N2O2 (±0.5 kcal/mol)**

isomer: ΔH relative to the lowest isomer listed (kcal/mol)
CC(=O)c1ccc(CO)nn1: 0.0
C=Cc1cc(NC(C)=O)no1: 4.8
C=Cc1cc(NC(C)=O)on1: 5.8
NC(=O)c1cc(C2CC2)on1: 9.9
NC(=O)c1cc(C2CC2)no1: 11.0

**C11H13NO2 (±0.6 kcal/mol)**

CC(=O)c1cccc(CCC(N)=O)c1: 0.0
CC(=O)Nc1cccc(CCC=O)c1: 11.7
O=[N+]([O-])c1cccc(CCC2CC2)c1: 97.4

**C6H13N (±0.17 kcal/mol)**

C/C=C/CN(C)C: 0.0
C/C=C\CN(C)C: 1.5

**C11H8N2O (±0.2 kcal/mol)**

N#Cc1ccc(/N=C/C=C\C=O)cc1: 0.0
N#Cc1ccc(/N=C\C=C\C=O)cc1: 0.0
N#Cc1ccc(/N=C\C=C/C=O)cc1: 3.1

**C11H23BN2O3 (±0.7 kcal/mol)**

CC(C)(CB(O)O)N1C[C@H](O)C[C@@H]2CCN[C@@H]21: 0.0
OB(O)[C@H]1CCCN(CO[C@H]2CCCNC2)C1: 9.5
CO[C@H]1C[C@H](CN)[C@@H]2CNCCC[C@@]21B(O)O: 12.7
CN(C)[C@H]1C[C@H]2CNCOC[C@@H]2[C@H](B(O)O)C1: 13.6
CN(C)[C@]12CCCCC[C@H]1[C@@H](B(O)O)NCO2: 14.6
CN(C)[C@H]1CC[C@H]2[C@H](CN1)COC[C@@H]2B(O)O: 19.0
CN(N)[C@H]1C[C@H]2CCC[C@@H](B(O)O)C[C@@H]2CO1: 24.8

**C9H19NO3S (±0.2 kcal/mol)**

CO[C@H]1CCNCCC[C@H]1S(C)(=O)=O: 0.0
CO[C@H]1CCNCCC[C@@H]1S(C)(=O)=O: 2.2

**C9H16N6O4S (±0.3 kcal/mol)**

CN1COC[C@H](S(C)(=O)=O)[C@@H]1NC(=O)Nc1ncn[nH]1: 0.0
CN1COC[C@H](S(C)(=O)=O)[C@H]1NC(=O)Nc1ncn[nH]1: 1.5

**C4H5F3S (±0.18 kcal/mol)**

FC(F)(F)/C=C/CS: 0.0
FC(F)(F)/C=C\CS: 1.9